Proton affinities of C#CCC(=O)N(C)CSC (calculated, isolated molecules, 298.15 K, ±2 kJ/mol)

ion formed,atom,proton affinity (kJ/mol)
C#CCC(=[OH+])N(C)CSC,O,906.5
C#CCC(=O)N(C)C[SH+]C,S,855.9